# Geometry and vibrations (calculated, isolated molecules, Å, at the energy minimum)

## CO[C@H]1CCN(C(F)(F)F)C[C@@H](C(=O)O)[C@@H](Cl)C1, C10H15ClF3NO3

33
CO[C@H]1CCN(C(F)(F)F)C[C@@H](C(=O)O)[C@@H](Cl)C1
H 0.36 0.68 1.80
C -0.96 1.35 0.22
N 0.48 -0.44 -1.58
C 0.43 -1.26 -2.71
C -0.57 0.37 1.34
H -2.99 1.60 1.97
C 1.48 -0.84 -0.59
H -1.72 0.88 -0.43
O -1.52 2.52 0.80
F -0.65 -1.00 -3.45
F 0.38 -2.55 -2.34
O 2.32 -0.72 2.19
H -0.05 2.84 -0.98
H 0.69 -2.70 0.20
C 0.45 1.00 -1.89
O 2.12 -2.95 2.09
H 1.91 0.05 -0.16
C -0.51 -1.11 0.95
H -1.21 -1.31 0.15
C -2.86 2.37 1.20
H -3.49 2.10 0.35
C 1.83 -1.70 1.69
C 0.20 1.84 -0.64
H -0.36 1.16 -2.60
Cl -1.11 -2.12 2.33
H -3.18 3.32 1.60
H -1.34 0.45 2.10
H 2.73 -2.86 2.83
F 1.49 -1.15 -3.53
H 2.29 -1.40 -1.06
C 0.85 -1.68 0.53
H 1.39 1.32 -2.37
H 1.10 1.93 -0.03

Vibrational wavenumbers, cm⁻¹: 38, 44, 54, 61, 72, 94, 121, 133, 161, 176, 190, 231, 242, 252, 274, 298, 329, 359, 391, 404, 450, 460, 480, 483, 534, 565, 605, 611, 628, 654, 692, 742, 776, 808, 826, 864, 904, 933, 955, 1008, 1012, 1026, 1057, 1084, 1115, 1128, 1144, 1151, 1161, 1184, 1187, 1192, 1212, 1224, 1236, 1254, 1270, 1290, 1306, 1326, 1334, 1344, 1367, 1374, 1381, 1398, 1416, 1425, 1428, 1450, 1481, 1488, 1498, 1510, 1517, 1518, 1531, 1802, 2970, 3001, 3010, 3054, 3059, 3060, 3074, 3101, 3110, 3118, 3119, 3128, 3141, 3144, 3760
Zero-point energy: 685 kJ/mol
Entropy at 298.15 K (vibrations below 60 cm^-1 counted as 60): 571.7 J/(mol K)
Rotational constants (GHz): 0.388, 0.328, 0.228

## CO[C@H]1CCN(C(N)=O)[C@H]2[C@H](C1)[C@H]2NC(=O)c1nnsn1, C11H16N6O3S

37
CO[C@H]1CCN(C(N)=O)[C@H]2[C@H](C1)[C@H]2NC(=O)c1nnsn1
O 1.87 2.08 -2.49
H 1.12 -2.90 0.48
S 4.82 4.65 -0.47
O 2.45 -2.64 -1.27
N 0.90 2.09 -0.44
H -0.78 -0.62 -1.65
H 2.63 -1.19 -3.21
O -3.16 -2.13 1.43
H 1.65 0.08 -2.62
C -0.97 -2.36 0.61
N 3.94 3.75 -1.47
N 2.86 3.72 0.55
C -0.80 0.43 0.26
H -4.53 -0.61 1.83
C -0.21 1.28 -0.82
C -2.18 -0.05 0.58
C 2.92 3.33 -0.76
H -0.83 1.72 -1.59
N 3.86 4.47 0.87
H -1.07 -3.29 1.16
C 1.81 -1.62 -1.45
C -4.10 -1.52 2.27
N 1.86 -0.91 -2.62
H -0.15 0.46 1.13
H 0.98 2.46 0.50
C -1.96 -1.40 1.29
H -2.76 -0.22 -0.33
H -2.74 0.64 1.22
C -0.12 -0.23 -0.88
C 1.85 2.44 -1.33
H -1.31 -2.57 -0.41
H -4.90 -2.24 2.42
C 0.53 -2.00 0.60
N 0.94 -1.10 -0.49
H -1.56 -1.17 2.30
H -3.66 -1.27 3.24
H 0.81 -1.55 1.56

Vibrational wavenumbers, cm⁻¹: 26, 30, 42, 54, 76, 93, 107, 135, 147, 168, 179, 188, 225, 241, 248, 260, 306, 328, 361, 385, 417, 428, 459, 490, 508, 522, 525, 529, 545, 550, 608, 622, 636, 660, 693, 756, 786, 802, 810, 822, 851, 872, 873, 884, 953, 959, 995, 999, 1025, 1045, 1053, 1086, 1108, 1118, 1134, 1146, 1162, 1172, 1178, 1185, 1212, 1222, 1230, 1245, 1254, 1268, 1290, 1300, 1321, 1328, 1342, 1363, 1387, 1390, 1398, 1417, 1435, 1478, 1480, 1486, 1499, 1507, 1515, 1519, 1528, 1571, 1649, 1754, 1763, 2938, 2998, 3032, 3045, 3050, 3062, 3095, 3097, 3102, 3120, 3139, 3139, 3162, 3526, 3612, 3682
Zero-point energy: 769 kJ/mol
Entropy at 298.15 K (vibrations below 60 cm^-1 counted as 60): 599.8 J/(mol K)
Rotational constants (GHz): 0.515, 0.137, 0.120

## CO[C@H]1CCN(C(N)=O)[C@H]2[C@H](C1)[C@@H]2NC(=O)c1nnsn1, C11H16N6O3S

37
CO[C@H]1CCN(C(N)=O)[C@H]2[C@H](C1)[C@@H]2NC(=O)c1nnsn1
H -0.01 -0.43 3.09
C -0.31 -0.35 0.68
H 0.90 -2.74 -1.99
N 1.30 4.17 3.38
H -0.98 1.07 -2.41
C -0.06 -0.87 -2.31
O -0.03 -3.51 2.31
H 0.21 -1.83 4.08
N -0.47 -1.73 0.95
H -1.00 -1.31 -2.70
C -0.32 -2.55 -0.27
H -0.25 -1.70 -4.80
H -2.01 -0.49 -0.61
H 1.47 -1.49 -0.92
H 0.10 -3.50 0.05
S 0.97 6.01 1.84
C -0.41 0.49 -1.69
C 0.77 -1.58 -4.42
N -0.68 2.07 1.14
N 1.63 5.41 3.24
H 1.41 -1.23 -5.22
H -2.18 0.59 1.46
C -1.27 0.79 0.92
C -1.15 0.15 -0.44
H 1.13 -2.55 -4.08
C -0.16 -2.30 2.17
H -0.83 2.81 0.49
O 0.81 -0.61 -3.40
C 0.56 -1.91 -1.36
N -0.08 -1.43 3.21
H 0.52 1.02 -1.48
O 0.24 1.54 3.16
H 0.72 0.02 0.65
H -1.31 -2.77 -0.69
C 0.52 3.75 2.33
C 0.02 2.34 2.27
N 0.24 4.64 1.39

Vibrational wavenumbers, cm⁻¹: 22, 25, 41, 51, 65, 76, 99, 105, 143, 153, 165, 188, 216, 227, 254, 289, 310, 326, 352, 389, 405, 411, 420, 441, 471, 501, 526, 530, 555, 559, 607, 608, 612, 648, 666, 768, 785, 802, 808, 814, 849, 868, 890, 910, 934, 967, 997, 1011, 1024, 1037, 1057, 1092, 1104, 1110, 1130, 1134, 1155, 1166, 1177, 1184, 1203, 1227, 1228, 1240, 1269, 1273, 1288, 1299, 1331, 1341, 1347, 1361, 1385, 1395, 1404, 1414, 1451, 1452, 1482, 1484, 1503, 1504, 1513, 1518, 1524, 1566, 1651, 1751, 1759, 2954, 3003, 3016, 3048, 3050, 3064, 3085, 3095, 3102, 3130, 3140, 3143, 3164, 3532, 3617, 3717
Zero-point energy: 767 kJ/mol
Entropy at 298.15 K (vibrations below 60 cm^-1 counted as 60): 610.0 J/(mol K)
Rotational constants (GHz): 0.412, 0.151, 0.117

## CO[C@H]1CCN(C(N)=O)[C@@H]2[C@H](C1)[C@@H]2NC(=O)c1nnsn1, C11H16N6O3S

37
CO[C@H]1CCN(C(N)=O)[C@@H]2[C@H](C1)[C@@H]2NC(=O)c1nnsn1
H -0.29 -3.76 -1.62
N 1.79 1.15 -0.18
S 5.15 -0.03 2.87
N 4.68 -0.37 1.37
H -0.06 0.00 -2.80
H 1.49 1.79 -2.17
H -3.05 1.23 0.79
C 2.83 0.29 -0.13
C -2.26 -0.72 0.37
N -1.12 1.48 0.05
N 3.93 1.03 3.23
C -0.47 1.50 -1.22
O -1.57 -2.87 -0.23
N -1.48 2.35 2.18
C -1.31 -3.82 -1.24
C -0.76 2.38 1.00
C -1.51 -1.53 -0.68
H -1.75 -0.87 1.32
H -0.90 2.18 -1.95
C 3.59 0.34 1.17
H -2.00 -3.69 -2.09
H 0.37 -0.89 0.11
H -2.86 0.90 -0.91
C 0.05 0.17 -1.73
H -1.84 1.46 2.49
H -3.26 -1.15 0.47
C 1.01 1.27 -1.35
C -0.07 -1.06 -0.87
C -2.39 0.76 0.07
H -2.05 -1.45 -1.64
H -1.03 2.88 2.90
O 3.14 -0.49 -1.01
O 0.15 3.19 0.84
H -1.47 -4.80 -0.81
H 0.52 -1.85 -1.34
N 3.16 1.13 2.20
H 1.67 1.85 0.55

Vibrational wavenumbers, cm⁻¹: 26, 30, 38, 56, 63, 81, 101, 117, 141, 160, 164, 189, 225, 235, 265, 275, 295, 338, 350, 385, 439, 442, 465, 476, 484, 517, 531, 546, 571, 596, 622, 629, 643, 668, 709, 752, 789, 791, 815, 822, 843, 866, 874, 891, 911, 941, 986, 1004, 1008, 1023, 1064, 1091, 1104, 1123, 1128, 1142, 1152, 1159, 1184, 1190, 1213, 1221, 1227, 1236, 1263, 1292, 1298, 1315, 1318, 1322, 1353, 1385, 1388, 1404, 1415, 1418, 1463, 1475, 1480, 1482, 1482, 1493, 1505, 1518, 1523, 1549, 1635, 1744, 1761, 2952, 3002, 3029, 3036, 3062, 3068, 3088, 3114, 3114, 3126, 3140, 3155, 3171, 3531, 3583, 3698
Zero-point energy: 769 kJ/mol
Entropy at 298.15 K (vibrations below 60 cm^-1 counted as 60): 602.7 J/(mol K)
Rotational constants (GHz): 0.392, 0.190, 0.158

## CO[C@H]1CCN(/C=C\c2cccc3ccncc23)CN1C=O, C17H19N3O2

41
CO[C@H]1CCN(/C=C\c2cccc3ccncc23)CN1C=O
C -0.68 4.19 -2.92
H -1.14 2.24 0.34
H 0.47 1.53 0.46
H -0.13 5.01 -2.44
H 1.90 -0.87 2.52
H -1.62 4.56 -3.31
N 0.17 -0.20 -1.65
H 2.30 -1.82 0.42
C -0.84 -2.76 0.14
C 0.11 -2.07 2.24
H -0.36 0.88 -3.33
C -0.86 0.43 -0.82
H 2.23 -0.53 -1.49
H 2.50 3.38 -2.03
C 1.08 -1.38 3.02
C 0.14 2.68 -1.31
O 3.07 1.83 -3.22
C 0.04 -1.93 4.98
C -0.96 -2.69 2.93
N 1.02 1.98 -2.22
H -1.17 -0.25 -0.04
C 0.17 -2.11 0.82
H 0.72 3.51 -0.88
H 0.06 -1.85 6.06
H -2.78 -3.82 2.73
C 1.31 -1.54 0.08
N 1.07 -1.30 4.33
C -1.97 -3.35 2.20
C 0.53 0.70 -2.73
C 2.27 2.41 -2.51
H -1.72 0.62 -1.46
H -0.08 3.80 -3.74
H -2.68 -3.88 0.26
C -0.35 1.74 -0.22
H -1.75 -3.07 4.91
C 1.28 -0.76 -1.01
C -1.91 -3.37 0.83
C -0.96 -2.61 4.34
H 1.31 0.28 -3.35
H -0.80 -2.80 -0.94
O -0.99 3.19 -1.98

Vibrational wavenumbers, cm⁻¹: 9, 24, 38, 49, 71, 95, 102, 146, 157, 172, 205, 229, 243, 248, 296, 303, 343, 363, 388, 403, 433, 446, 472, 486, 496, 507, 531, 555, 595, 609, 632, 670, 725, 739, 749, 764, 768, 809, 811, 843, 855, 867, 890, 916, 931, 944, 954, 965, 970, 990, 998, 1022, 1029, 1049, 1052, 1076, 1089, 1100, 1129, 1148, 1165, 1172, 1185, 1197, 1220, 1237, 1243, 1251, 1273, 1292, 1296, 1307, 1334, 1345, 1362, 1380, 1390, 1403, 1408, 1408, 1418, 1432, 1448, 1460, 1472, 1476, 1482, 1483, 1500, 1500, 1518, 1520, 1530, 1618, 1627, 1662, 1689, 1749, 2976, 3006, 3009, 3056, 3068, 3071, 3075, 3116, 3148, 3151, 3154, 3157, 3163, 3176, 3178, 3178, 3186, 3196, 3201
Zero-point energy: 893 kJ/mol
Entropy at 298.15 K (vibrations below 60 cm^-1 counted as 60): 588.2 J/(mol K)
Rotational constants (GHz): 0.581, 0.143, 0.141

## CO[C@H]1CCN(/C=N/OC(C)=O)[C@]2(OC)NCC[C@H]12, C12H21N3O4

40
CO[C@H]1CCN(/C=N/OC(C)=O)[C@]2(OC)NCC[C@H]12
C -0.20 -0.96 0.21
C -0.11 1.52 0.05
N 0.92 1.17 -2.41
O -1.17 0.49 3.51
N -1.52 -1.19 -0.32
H -3.03 1.38 3.57
C -2.04 1.48 4.00
C -1.07 0.49 2.10
H -1.66 2.49 3.81
H 0.45 -0.97 2.29
H -3.26 -1.80 0.70
C 0.85 0.13 -1.66
H -0.90 -2.94 2.11
H 2.38 -1.16 0.45
H 1.13 -0.86 -2.00
H 2.47 -2.86 -0.06
C -1.45 -2.01 1.93
O 0.60 -2.09 -0.10
C -2.22 -2.12 0.59
H 0.79 1.53 2.01
O 2.57 2.70 -3.73
H -1.09 1.68 -0.40
N 0.42 0.23 -0.36
C 2.22 1.69 -4.25
C 1.89 -2.13 0.50
H 0.56 2.28 -0.34
H -0.61 2.58 1.83
H 1.83 -2.45 1.54
C -0.20 1.61 1.56
H 1.83 1.71 -6.33
C 2.56 1.26 -5.65
H -2.10 -1.83 2.78
C -0.47 -0.86 1.71
H -2.08 0.57 1.66
H 3.54 1.64 -5.91
H 2.52 0.18 -5.77
H -2.21 -3.14 0.22
H -2.10 1.34 5.08
H -1.48 -1.53 -1.27
O 1.44 0.74 -3.67

Vibrational wavenumbers, cm⁻¹: 5, 35, 44, 56, 60, 72, 85, 90, 108, 128, 163, 174, 195, 216, 236, 254, 275, 285, 299, 332, 352, 389, 432, 439, 458, 493, 501, 523, 580, 602, 617, 652, 686, 741, 766, 820, 866, 893, 899, 932, 936, 955, 973, 999, 1004, 1023, 1029, 1035, 1065, 1067, 1080, 1101, 1116, 1135, 1151, 1164, 1184, 1185, 1193, 1206, 1212, 1229, 1250, 1254, 1254, 1264, 1286, 1309, 1317, 1330, 1339, 1351, 1373, 1400, 1403, 1404, 1413, 1424, 1461, 1474, 1481, 1484, 1490, 1492, 1502, 1503, 1509, 1510, 1519, 1521, 1538, 1666, 1829, 2980, 3002, 3018, 3027, 3046, 3046, 3062, 3066, 3078, 3085, 3096, 3102, 3104, 3121, 3134, 3138, 3140, 3146, 3177, 3178, 3549
Zero-point energy: 894 kJ/mol
Entropy at 298.15 K (vibrations below 60 cm^-1 counted as 60): 614.8 J/(mol K)
Rotational constants (GHz): 0.712, 0.193, 0.170